## Calculated bond dissociation enthalpies (gas phase, 298.15 K, some bonds left out, ±1.9 kJ/mol)

### CS(=O)COC(=O)O

{"bond": "C-O", "radicals_formed": "CS(=O)CO[C]=O + [OH]", "bond_dissociation_enthalpy_kj_per_mol": 467.6}
{"bond": "O-H", "radicals_formed": "CS(=O)COC([O])=O + [H]", "bond_dissociation_enthalpy_kj_per_mol": 466.1}
{"bond": "C-H", "radicals_formed": "[CH2]S(=O)COC(=O)O + [H]", "bond_dissociation_enthalpy_kj_per_mol": 424.5}
{"bond": "C-H", "radicals_formed": "CS(=O)[CH]OC(=O)O + [H]", "bond_dissociation_enthalpy_kj_per_mol": 414.4}
{"bond": "C-O", "radicals_formed": "[CH2]S(C)=O + [O]C(=O)O", "bond_dissociation_enthalpy_kj_per_mol": 356.6}
{"bond": "C-S", "radicals_formed": "[CH3] + O=[S]COC(=O)O", "bond_dissociation_enthalpy_kj_per_mol": 229.0}
{"bond": "C-S", "radicals_formed": "C[S]=O + [CH2]OC(=O)O", "bond_dissociation_enthalpy_kj_per_mol": 208.8}

### N#CCCOC(=O)O

{"bond": "C-C", "radicals_formed": "[C]#N + [CH2]COC(=O)O", "bond_dissociation_enthalpy_kj_per_mol": 503.0}
{"bond": "C-O", "radicals_formed": "N#CCCO[C]=O + [OH]", "bond_dissociation_enthalpy_kj_per_mol": 471.9}
{"bond": "O-H", "radicals_formed": "N#CCCOC([O])=O + [H]", "bond_dissociation_enthalpy_kj_per_mol": 466.1}
{"bond": "C-O", "radicals_formed": "N#CCC[O] + O=[C]O", "bond_dissociation_enthalpy_kj_per_mol": 424.0}
{"bond": "C-H", "radicals_formed": "N#CC[CH]OC(=O)O + [H]", "bond_dissociation_enthalpy_kj_per_mol": 420.2}
{"bond": "C-H", "radicals_formed": "N#C[CH]COC(=O)O + [H]", "bond_dissociation_enthalpy_kj_per_mol": 395.5}
{"bond": "C-O", "radicals_formed": "[CH2]CC#N + [O]C(=O)O", "bond_dissociation_enthalpy_kj_per_mol": 375.2}
{"bond": "C-C", "radicals_formed": "[CH2]C#N + [CH2]OC(=O)O", "bond_dissociation_enthalpy_kj_per_mol": 344.7}